**Calculated vibrations (isolated molecules, harmonic)**

**OB(O)c1cccc(/C=C\[C@@H]2CO2)c1, C10H11BO3**

Harmonic vibrations (cm^-1): 21, 25, 43, 110, 122, 138, 202, 226, 294, 317, 347, 414, 428, 448, 495, 510, 540, 558, 598, 661, 689, 718, 734, 763, 819, 833, 851, 894, 938, 948, 957, 991, 1000, 1003, 1015, 1031, 1098, 1111, 1120, 1145, 1160, 1184, 1198, 1224, 1261, 1285, 1310, 1351, 1371, 1385, 1409, 1444, 1482, 1525, 1529, 1628, 1646, 1694, 3108, 3150, 3152, 3161, 3174, 3181, 3184, 3201, 3203, 3860, 3899
Zero-point energy: 123.7 kcal/mol
Entropy at 298.15 K (vibrations below 60 cm^-1 counted as 60): 474.1 J/(mol K)
Rotational constants (GHz): 1.792, 0.293, 0.266

**OB(O)c1cccc(/C=C\CCl)c1, C9H10BClO2**

Harmonic vibrations (cm^-1): 42, 46, 55, 109, 122, 159, 197, 258, 311, 344, 408, 419, 439, 471, 519, 536, 539, 594, 655, 671, 698, 721, 727, 792, 830, 892, 929, 945, 954, 995, 1003, 1008, 1017, 1035, 1053, 1107, 1143, 1188, 1195, 1225, 1271, 1291, 1308, 1360, 1387, 1408, 1439, 1467, 1497, 1522, 1621, 1654, 1686, 3102, 3152, 3165, 3174, 3174, 3184, 3190, 3204, 3860, 3872
Zero-point energy: 112.0 kcal/mol
Entropy at 298.15 K (vibrations below 60 cm^-1 counted as 60): 466.7 J/(mol K)
Rotational constants (GHz): 0.865, 0.506, 0.328

**OB(O)c1cccc(/C=C/F)c1, C8H8BFO2**

Harmonic vibrations (cm^-1): 21, 30, 92, 120, 156, 192, 296, 316, 358, 397, 411, 462, 493, 515, 534, 590, 639, 686, 711, 728, 801, 846, 922, 928, 929, 948, 993, 1002, 1017, 1031, 1106, 1126, 1151, 1196, 1232, 1291, 1319, 1342, 1355, 1387, 1417, 1465, 1522, 1627, 1650, 1715, 3152, 3176, 3180, 3190, 3200, 3226, 3860, 3898
Zero-point energy: 94.3 kcal/mol
Entropy at 298.15 K (vibrations below 60 cm^-1 counted as 60): 439.0 J/(mol K)
Rotational constants (GHz): 1.521, 0.501, 0.377

**OB(O)c1cccc(/C=C\F)c1, C8H8BFO2**

Harmonic vibrations (cm^-1): 27, 34, 104, 124, 183, 193, 290, 338, 393, 413, 430, 498, 500, 536, 548, 602, 688, 702, 714, 765, 770, 824, 896, 916, 926, 949, 997, 1005, 1016, 1034, 1053, 1114, 1141, 1195, 1224, 1270, 1309, 1360, 1387, 1408, 1430, 1470, 1520, 1623, 1652, 1713, 3173, 3180, 3191, 3200, 3206, 3234, 3860, 3892
Zero-point energy: 94.7 kcal/mol
Entropy at 298.15 K (vibrations below 60 cm^-1 counted as 60): 432.8 J/(mol K)
Rotational constants (GHz): 1.358, 0.631, 0.431

**OB(O)c1cccc(/C=C\c2ccco2)c1, C12H11BO3**

Harmonic vibrations (cm^-1): 23, 34, 42, 58, 114, 147, 179, 189, 247, 289, 330, 406, 420, 442, 506, 514, 529, 539, 586, 607, 616, 656, 697, 702, 718, 748, 759, 783, 825, 836, 887, 898, 902, 930, 948, 965, 984, 1002, 1006, 1016, 1033, 1037, 1107, 1114, 1137, 1168, 1189, 1197, 1220, 1246, 1282, 1302, 1352, 1387, 1406, 1408, 1454, 1468, 1518, 1529, 1611, 1623, 1653, 1682, 3154, 3158, 3174, 3179, 3189, 3203, 3259, 3271, 3292, 3859, 3884
Zero-point energy: 131.3 kcal/mol
Entropy at 298.15 K (vibrations below 60 cm^-1 counted as 60): 494.8 J/(mol K)
Rotational constants (GHz): 0.782, 0.351, 0.262